A distorted molecule: computed positions (Å) and forces (eV/Å, ±0.009); atoms in the order of the SMILES, hydrogens last

O=C=C(CC(=O)O)Oc1ccccc1

Energy above the relaxed shape: 0.530 eV

atom x y z Fx Fy Fz
O1 -2.695 2.851 0.841 -0.019 0.031 0.000
C2 -1.891 2.180 0.335 -0.034 -0.032 0.056
C3 -0.967 1.430 -0.239 0.065 0.046 0.115
C4 0.261 1.987 -0.867 -0.617 0.005 -0.694
C5 0.120 1.959 -2.434 9.814 0.336 6.980
O6 -0.797 1.929 -3.044 -8.214 -0.273 -5.641
O7 1.440 2.013 -2.909 -1.247 -0.048 -0.312
O8 -1.245 0.083 -0.404 -0.017 -0.029 -0.027
C9 -0.527 -0.794 0.386 -0.006 -0.001 -0.010
C10 -0.573 -2.127 -0.011 0.027 0.005 0.056
C11 0.107 -3.081 0.732 -0.015 0.001 -0.013
C12 0.833 -2.712 1.862 -0.015 -0.013 -0.030
C13 0.867 -1.379 2.245 0.004 0.019 0.020
C14 0.185 -0.408 1.513 0.007 -0.047 -0.001
H15 0.411 3.027 -0.567 -0.031 -0.014 -0.105
H16 1.146 1.439 -0.541 -0.023 -0.037 -0.234
H17 1.327 2.023 -3.868 0.322 0.023 -0.141
H18 -1.140 -2.391 -0.891 -0.009 -0.006 -0.021
H19 0.070 -4.116 0.425 0.007 0.002 0.003
H20 1.364 -3.458 2.435 0.001 0.002 0.008
H21 1.422 -1.082 3.124 -0.002 0.003 -0.009
H22 0.200 0.626 1.821 0.001 0.027 0.001